Computed enthalpies of isomers (gas phase, 298.15 K)

C14H22N6O2Si (±1.4 kJ/mol)

| isomer | relative enthalpy (kJ/mol) |
| --- | --- |
| C[C@@H]1c2nn[nH]c2[C@H]1OCc1nc(NO)c([Si](C)(C)C)cc1N | 4.4 |
| C[C@@H]1c2nn[nH]c2[C@@H]1OCc1nc(NO)c([Si](C)(C)C)cc1N | 0.0 |

C12H12BrF3O (±3 kJ/mol)

| isomer | relative enthalpy (kJ/mol) |
| --- | --- |
| CC(=O)[C@@H](Br)CCc1ccc(C(F)(F)F)cc1 | 6.4 |
| CC(=O)CC[C@@H](Br)c1ccc(C(F)(F)F)cc1 | 0.0 |

C10H17NO (±0.9 kJ/mol)

| isomer | relative enthalpy (kJ/mol) |
| --- | --- |
| CN(C)/C=C\[C@@H](C=O)C1CCC1 | 17.0 |
| CN(C)/C=C/[C@@H](C=O)C1CCC1 | 0.0 |

C6H9NO2 (±0.8 kJ/mol)

| isomer | relative enthalpy (kJ/mol) |
| --- | --- |
| N/C=C(/C(=O)O)C1CC1 | 9.5 |
| N/C=C(\C(=O)O)C1CC1 | 0.0 |